## Reaction energies, computed (gas phase, 298.15 K, ±0.019 to 0.05 eV)

reaction: type, reaction enthalpy (eV)
- CC(C)c1cc(C(C)(C)C)n[nH]1 + ClCl (chlorine) → CC(CCl)c1cc(C(C)(C)C)n[nH]1 + Cl (hydrogen chloride): chlorination of a saturated carbon, -1.259
- CC(C)c1cc(C(C)(C)C)n[nH]1 + C (methane) → CC (ethane) + CC(C)c1cc(C(C)C)[nH]n1: exchange of groups with methane, 0.208
- CC(C)c1cc(C(C)(C)C)n[nH]1 + ClCl (chlorine) → CC(C)c1[nH]nc(C(C)(C)C)c1Cl + Cl (hydrogen chloride): chlorination of the aromatic ring, -1.197
- CC(C)c1cc(C(C)(C)C)n[nH]1 + O[N+](=O)[O-] (nitric acid) → CC(C)c1[nH]nc(C(C)(C)C)c1[N+](=O)[O-] + O (water): nitration of the aromatic ring with nitric acid, -1.220
- CC(C)c1cc(C(C)(C)C)n[nH]1 + ClCl (chlorine) → CC(C)c1cc(C(C)(C)CCl)n[nH]1 + Cl (hydrogen chloride): chlorination of a saturated carbon, -1.274
- CC(=O)CC(=O)N(C)COC(C)=O + C (methane) → CC(=O)OCN(C)C=O + CCC(C)=O (2-butanone): exchange of groups with methane, 0.255
- CC(=O)CC(=O)N(C)COC(C)=O + CN (methylamine) → CN=C(C)CC(=O)N(C)COC(C)=O + O (water): imine formation with methylamine, -0.047
- CC(=O)CC(=O)N(C)COC(C)=O + NO (hydroxylamine) → CC(=O)OCN(C)C(=O)CC(C)=NO + O (water): oxime formation, -0.516
- CC(=O)CC(=O)N(C)COC(C)=O + O (water) → CC(=O)CC(=O)O + CNCOC(C)=O: hydrolysis of the C(=O)-N bond, 0.193
- CC(=O)CC(=O)N(C)COC(C)=O + C (methane) → CC=O (acetaldehyde) + CCC(=O)N(C)COC(C)=O: exchange of groups with methane, 0.422
- CC(=O)CC(=O)N(C)COC(C)=O + C#N (hydrogen cyanide) → CC(=O)OCN(C)C(=O)CC(C)(O)C#N: addition of hydrogen cyanide to the carbonyl group, -0.578
- CC(=O)CC(=O)N(C)COC(C)=O + CO (methanol) → COC(C)(O)CC(=O)N(C)COC(C)=O: addition of methanol to the carbonyl group, -0.378
- CC(=O)CC(=O)N(C)COC(C)=O + O (water) → CC(=O)OCN(C)C(=O)CC(C)(O)O: hydration of the carbonyl group, -0.327
- Cc1ccc(C=CC(=O)O)cc1 + C=CC=C (1,3-butadiene) → Cc1ccc(C2CC=CCC2C(=O)O)cc1: Diels-Alder reaction with 1,3-butadiene, -1.522
- Cc1ccc(C=CC(=O)O)cc1 + ClCl (chlorine) → O=C(O)C=Cc1ccc(CCl)cc1 + Cl (hydrogen chloride): chlorination of a saturated carbon, -1.160
- Cc1ccc(C=CC(=O)O)cc1 + Cl (hydrogen chloride) → Cc1ccc(CC(Cl)C(=O)O)cc1: addition of hydrogen chloride to the C=C bond, -0.310
- Cc1ccc(C=CC(=O)O)cc1 + ClCl (chlorine) → Cc1ccc(C=CC(=O)O)cc1Cl + Cl (hydrogen chloride): chlorination of the aromatic ring, -1.297
- Cc1ccc(C=CC(=O)O)cc1 + C (methane) → CC=Cc1ccc(C)cc1 + O=CO (formic acid): exchange of groups with methane, 0.470
- Cc1ccc(C=CC(=O)O)cc1 + Br (hydrogen bromide) → Cc1ccc(C(Br)CC(=O)O)cc1: addition of hydrogen bromide to the C=C bond, -0.517
- Cc1ccc(C=CC(=O)O)cc1 + Cl (hydrogen chloride) → Cc1ccc(C(Cl)CC(=O)O)cc1: addition of hydrogen chloride to the C=C bond, -0.422
- Cc1ccc(C=CC(=O)O)cc1 → C=Cc1ccc(C)cc1 + O=C=O (carbon dioxide): loss of carbon dioxide, -0.136
- CC(C)OC(=O)CC(C)(C)C + ClCl (chlorine) → CC(CCl)OC(=O)CC(C)(C)C + Cl (hydrogen chloride): chlorination of a saturated carbon, -1.190
- CC(C)OC(=O)CC(C)(C)C + C (methane) → CC(=O)OC(C)C + CC(C)(C)C (neopentane): exchange of groups with methane, 0.076
- CC(C)OC(=O)CC(C)(C)C + ClCl (chlorine) → CC(C)OC(=O)CC(C)(C)CCl + Cl (hydrogen chloride): chlorination of a saturated carbon, -1.271
- CC(C)OC(=O)CC(C)(C)C + C (methane) → CC(C)OC=O + CCC(C)(C)C: exchange of groups with methane, 0.440
- CC(C)OC(=O)CC(C)(C)C + O (water) → CC(C)(C)CC(=O)O + CC(C)O (2-propanol): hydrolysis of the C(=O)-O bond, 0.206
- O=C(O)C1CC1B(O)O → OB(O)C1CC1 (dihydroxyborylcyclopropane) + O=C=O (carbon dioxide): loss of carbon dioxide, -0.038
- O=C(O)C1CC1B(O)O + CO (methanol) → COC(=O)C1CC1B(O)O + O (water): esterification with methanol, -0.227
- O=C(O)C1CC1B(O)O + [H][H] (hydrogen) → CC(CC(=O)O)B(O)O: opening of the three-membered ring with hydrogen, -1.337
- O=C(O)C1CC1B(O)O + ClCl (chlorine) → O=C(O)C1C(Cl)C1B(O)O + Cl (hydrogen chloride): chlorination of a saturated carbon, -1.015
- O=C(O)C1CC1B(O)O + C (methane) → CC1CC1B(O)O + O=CO (formic acid): exchange of groups with methane, 0.584
- O=C(O)C1CC1B(O)O + [H][H] (hydrogen) → CC(CB(O)O)C(=O)O: opening of the three-membered ring with hydrogen, -1.413
- O=C(O)C1CC1B(O)O + ClCl (chlorine) → O=C(O)C1CC1(Cl)B(O)O + Cl (hydrogen chloride): chlorination of a saturated carbon, -1.101
- O=C(O)C1CC1B(O)O + CN (methylamine) → CNC(=O)C1CC1B(O)O + O (water): condensation of the acid with methylamine, -0.219
- CCNCS + ClCl (chlorine) → CC(Cl)NCS + Cl (hydrogen chloride): chlorination of a saturated carbon, -1.520
- CCNCS + C (methane) → CC (ethane) + CNCS: exchange of groups with methane, 0.196
- CCNCS + ClCl (chlorine) → CCNC(S)Cl + Cl (hydrogen chloride): chlorination of a saturated carbon, -1.371
- CC#CCC(O)[Si](C)(C)C + C (methane) → C#CCC(O)[Si](C)(C)C + CC (ethane): exchange of groups with methane, 0.294
- CC#CCC(O)[Si](C)(C)C + ClCl (chlorine) → C[Si](C)(C)C(O)CC#CCCl + Cl (hydrogen chloride): chlorination of a saturated carbon, -1.061
- CC#CCC(O)[Si](C)(C)C + ClCl (chlorine) → CC#CCC(O)(Cl)[Si](C)(C)C + Cl (hydrogen chloride): chlorination of a saturated carbon, -1.564
- CC#CCC(O)[Si](C)(C)C + [H][H] (hydrogen) → CC=CCC(O)[Si](C)(C)C: hydrogenation of the C#C bond to C=C, -1.672
- CC#CCC(O)[Si](C)(C)C → CC#CCC(=O)[Si](C)(C)C + [H][H] (hydrogen): loss of hydrogen from the alcohol, 0.783
- CC#CCC(O)[Si](C)(C)C + C (methane) → CC#CCC + C[Si](C)(C)CO: exchange of groups with methane, 0.305
- CC#CCC(O)[Si](C)(C)C → CC#CC=C[Si](C)(C)C + O (water): loss of water, 0.171
- CN(C)c1cc(S)n[nH]1 + O[N+](=O)[O-] (nitric acid) → CN(C)c1[nH]nc(S)c1[N+](=O)[O-] + O (water): nitration of the aromatic ring with nitric acid, -1.196
- CN(C)c1cc(S)n[nH]1 + ClCl (chlorine) → CN(C)c1[nH]nc(S)c1Cl + Cl (hydrogen chloride): chlorination of the aromatic ring, -1.100
- CN(C)c1cc(S)n[nH]1 + ClCl (chlorine) → CN(CCl)c1cc(S)n[nH]1 + Cl (hydrogen chloride): chlorination of a saturated carbon, -1.413
- CC(=O)Nc1cc(C(F)(F)F)cc(Cl)n1 + O[N+](=O)[O-] (nitric acid) → CC(=O)Nc1cc(C(F)(F)F)c([N+](=O)[O-])c(Cl)n1 + O (water): nitration of the aromatic ring with nitric acid, -0.734
- CC(=O)Nc1cc(C(F)(F)F)cc(Cl)n1 + O (water) → CC(=O)O (acetic acid) + Nc1cc(C(F)(F)F)cc(Cl)n1: hydrolysis of the C(=O)-N bond, 0.020
- CC(=O)Nc1cc(C(F)(F)F)cc(Cl)n1 + ClCl (chlorine) → CC(=O)Nc1nc(Cl)cc(C(F)(F)F)c1Cl + Cl (hydrogen chloride): chlorination of the aromatic ring, -0.932
- CC(=O)Nc1cc(C(F)(F)F)cc(Cl)n1 + O[N+](=O)[O-] (nitric acid) → CC(=O)Nc1nc(Cl)cc(C(F)(F)F)c1[N+](=O)[O-] + O (water): nitration of the aromatic ring with nitric acid, -0.644
- CC(=O)Nc1cc(C(F)(F)F)cc(Cl)n1 + ClCl (chlorine) → O=C(CCl)Nc1cc(C(F)(F)F)cc(Cl)n1 + Cl (hydrogen chloride): chlorination of a saturated carbon, -1.117
- CC(=O)Nc1cc(C(F)(F)F)cc(Cl)n1 + C (methane) → CC (ethane) + O=CNc1cc(C(F)(F)F)cc(Cl)n1: exchange of groups with methane, 0.405
- CC(=O)Nc1cc(C(F)(F)F)cc(Cl)n1 + C (methane) → CC(=O)Nc1cc(C)cc(Cl)n1 + FC(F)F (fluoroform): exchange of groups with methane, 0.068
- CC(=O)Nc1cc(C(F)(F)F)cc(Cl)n1 + ClCl (chlorine) → CC(=O)Nc1cc(C(F)(F)F)c(Cl)c(Cl)n1 + Cl (hydrogen chloride): chlorination of the aromatic ring, -1.007
- CC(=O)CCCCCO + ClCl (chlorine) → CC(=O)CCCC(Cl)CO + Cl (hydrogen chloride): chlorination of a saturated carbon, -1.372
- CC(=O)CCCCCO → C=CCCCC(C)=O + O (water): loss of water, 0.400
- CC(=O)CCCCCO + C#N (hydrogen cyanide) → CC(O)(C#N)CCCCCO: addition of hydrogen cyanide to the carbonyl group, -0.446
- CC(=O)CCCCCO + CN (methylamine) → CN=C(C)CCCCCO + O (water): imine formation with methylamine, 0.004
- CC(=O)CCCCCO + C (methane) → CCC(C)=O (2-butanone) + CCCCO (1-butanol): exchange of groups with methane, 0.184
- CC(=O)CCCCCO + CO (methanol) → COC(C)(O)CCCCCO: addition of methanol to the carbonyl group, -0.287
- CC(=O)CCCCCO → CC(=O)CCCCC=O + [H][H] (hydrogen): loss of hydrogen from the alcohol, 0.763
- CC(=O)CCCCCO + O (water) → CC(O)(O)CCCCCO: hydration of the carbonyl group, -0.128
- Cc1c(NO)cc2cnccc2c1CC12CCCC1CCS2 + ClCl (chlorine) → Cc1c(NO)cc2cnc(Cl)cc2c1CC12CCCC1CCS2 + Cl (hydrogen chloride): chlorination of the aromatic ring, -1.324
- Cc1c(NO)cc2cnccc2c1CC12CCCC1CCS2 + C (methane) → CC12CCCC1CCS2 + Cc1c(NO)cc2cnccc2c1C: exchange of groups with methane, 0.102
- Cc1c(NO)cc2cnccc2c1CC12CCCC1CCS2 + ClCl (chlorine) → Cc1c(NO)c(Cl)c2cnccc2c1CC12CCCC1CCS2 + Cl (hydrogen chloride): chlorination of the aromatic ring, -1.082
- Cc1c(NO)cc2cnccc2c1CC12CCCC1CCS2 + O[N+](=O)[O-] (nitric acid) → Cc1c(NO)cc2cncc([N+](=O)[O-])c2c1CC12CCCC1CCS2 + O (water): nitration of the aromatic ring with nitric acid, -0.996
- Cc1c(NO)cc2cnccc2c1CC12CCCC1CCS2 + ClCl (chlorine) → Cc1c(NO)cc2cnccc2c1CC12CCCC1CC(Cl)S2 + Cl (hydrogen chloride): chlorination of a saturated carbon, -1.246
- Cc1c(NO)cc2cnccc2c1CC12CCCC1CCS2 + O[N+](=O)[O-] (nitric acid) → Cc1c(NO)cc2cnc([N+](=O)[O-])cc2c1CC12CCCC1CCS2 + O (water): nitration of the aromatic ring with nitric acid, -1.348
- Cc1c(NO)cc2cnccc2c1CC12CCCC1CCS2 + ClCl (chlorine) → Cc1c(NO)cc2cnccc2c1CC12CCCC1(Cl)CCS2 + Cl (hydrogen chloride): chlorination of a saturated carbon, -1.261
- Cc1c(NO)cc2cnccc2c1CC12CCCC1CCS2 + OO (hydrogen peroxide) → Cc1c(NO)cc2cnccc2c1CC12CCCC1CCS2=O + O (water): oxidation of the sulfur atom with hydrogen peroxide, -2.256
- CCc1c(SCc2cccc(Br)c2)cccc1S(C)(=O)=O + O[N+](=O)[O-] (nitric acid) → CCc1c(SCc2cccc(Br)c2)ccc([N+](=O)[O-])c1S(C)(=O)=O + O (water): nitration of the aromatic ring with nitric acid, -0.757
- CCc1c(SCc2cccc(Br)c2)cccc1S(C)(=O)=O + C (methane) → CC (ethane) + Cc1c(SCc2cccc(Br)c2)cccc1S(C)(=O)=O: exchange of groups with methane, 0.153
- CCc1c(SCc2cccc(Br)c2)cccc1S(C)(=O)=O + ClCl (chlorine) → CC(Cl)c1c(SCc2cccc(Br)c2)cccc1S(C)(=O)=O + Cl (hydrogen chloride): chlorination of a saturated carbon, -1.024
- CCc1c(SCc2cccc(Br)c2)cccc1S(C)(=O)=O + ClCl (chlorine) → CCc1c(SCc2ccc(Cl)c(Br)c2)cccc1S(C)(=O)=O + Cl (hydrogen chloride): chlorination of the aromatic ring, -1.197
- CCc1c(SCc2cccc(Br)c2)cccc1S(C)(=O)=O + OO (hydrogen peroxide) → CCc1c(S(=O)Cc2cccc(Br)c2)cccc1S(C)(=O)=O + O (water): oxidation of the sulfur atom with hydrogen peroxide, -2.178
- CCc1c(SCc2cccc(Br)c2)cccc1S(C)(=O)=O + ClCl (chlorine) → CCc1c(SCc2cccc(Br)c2)cccc1S(=O)(=O)CCl + Cl (hydrogen chloride): chlorination of a saturated carbon, -0.924
- CCc1c(SCc2cccc(Br)c2)cccc1S(C)(=O)=O + Cl (hydrogen chloride) → CCc1c(SCc2cccc(Cl)c2)cccc1S(C)(=O)=O + Br (hydrogen bromide): exchange of bromine for chlorine, 0.100
- CCc1c(SCc2cccc(Br)c2)cccc1S(C)(=O)=O + O[N+](=O)[O-] (nitric acid) → CCc1c(SCc2ccc([N+](=O)[O-])c(Br)c2)cccc1S(C)(=O)=O + O (water): nitration of the aromatic ring with nitric acid, -0.999